Computed conformers of OCc1cccnc1O (isolated molecules, atoms numbered as in the SMILES, hydrogens last, from a machine-learned potential, ±0.1 kcal/mol)

conformer	shape	ΔE (kcal/mol)
1	H10-O1-C2-C3 180°; O1-C2-C3-C4 0°; N7-C8-O9-H16 0°	0.00
2	H10-O1-C2-C3 73°; O1-C2-C3-C4 10°; N7-C8-O9-H16 0°	0.16
3	H10-O1-C2-C3 -179°; O1-C2-C3-C4 -179°; N7-C8-O9-H16 180°; hydrogen bond O9-H···O1 1.76 Å	4.86